## Enthalpies of homolysis of COc1cnccc1C=Cn1ccnn1 (computed, isolated molecules, 298.15 K, machine-learned potential, ±0.6 kcal/mol)

| bond | radicals formed | enthalpy of homolysis (kcal/mol) |
| --- | --- | --- |
| C-O | [CH3] (methyl radical) + [O]c1cnccc1C=Cn1ccnn1 | 60.9 |
| C-O | C[O] (methoxy radical) + [c]1cnccc1C=Cn1ccnn1 | 101.2 |
| C-C | COc1[c]ccnc1 + [CH]=Cn1ccnn1 | 117.7 |
| C-N | [CH]=Cc1ccncc1OC + C1=CN=N[N]1 | 108.4 |
| C-H | [CH2]Oc1cnccc1C=Cn1ccnn1 + [H] (hydrogen atom) | 98.4 |
| C-H | COc1[c]nccc1C=Cn1ccnn1 + [H] (hydrogen atom) | 105.1 |
| C-H | COc1cn[c]cc1C=Cn1ccnn1 + [H] (hydrogen atom) | 108.5 |
| C-H | COc1cnc[c]c1C=Cn1ccnn1 + [H] (hydrogen atom) | 112.4 |
| C-H | COc1cnccc1[C]=Cn1ccnn1 + [H] (hydrogen atom) | 105.9 |
| C-H | COc1cnccc1C=[C]n1ccnn1 + [H] (hydrogen atom) | 111.9 |
| C-H | COc1cnccc1C=Cn1[c]cnn1 + [H] (hydrogen atom) | 121.2 |
| C-H | COc1cnccc1C=Cn1c[c]nn1 + [H] (hydrogen atom) | 119.8 |